Calculated heats of reaction (gas phase, 298.15 K, ±0.7 kcal/mol)

{"reaction": "c1ccc(CCOc2ccccc2)cc1 + O[N+](=O)[O-] = O=[N+]([O-])c1ccccc1CCOc1ccccc1 + O", "heat_of_reaction_kcal_per_mol": -28.1, "gibbs_energy_of_reaction_kcal_per_mol": -25.8, "log10_k": 18.9}
{"reaction": "c1ccc(CCOc2ccccc2)cc1 + O[N+](=O)[O-] = O=[N+]([O-])c1cccc(CCOc2ccccc2)c1 + O", "heat_of_reaction_kcal_per_mol": -30.8, "gibbs_energy_of_reaction_kcal_per_mol": -28.7, "log10_k": 21.0}
{"reaction": "c1ccc(CCOc2ccccc2)cc1 + C = CCc1ccccc1 + COc1ccccc1", "heat_of_reaction_kcal_per_mol": 6.0, "gibbs_energy_of_reaction_kcal_per_mol": 3.3, "log10_k": -2.4}
{"reaction": "c1ccc(CCOc2ccccc2)cc1 + ClCl = Clc1ccc(OCCc2ccccc2)cc1 + Cl", "heat_of_reaction_kcal_per_mol": -29.1, "gibbs_energy_of_reaction_kcal_per_mol": -28.5, "log10_k": 20.9}
{"reaction": "COCC(=O)CS + C = CCOC + O=CCS", "heat_of_reaction_kcal_per_mol": 7.2, "gibbs_energy_of_reaction_kcal_per_mol": 5.1, "log10_k": -3.7}
{"reaction": "COCC(=O)CS + NO = COCC(CS)=NO + O", "heat_of_reaction_kcal_per_mol": -12.0, "gibbs_energy_of_reaction_kcal_per_mol": -10.4, "log10_k": 7.6}
{"reaction": "COCC(=O)CS + ClCl = O=C(CS)COCCl + Cl", "heat_of_reaction_kcal_per_mol": -31.7, "gibbs_energy_of_reaction_kcal_per_mol": -30.7, "log10_k": 22.5}
{"reaction": "COCC(=O)CS + O = COCC(O)(O)CS", "heat_of_reaction_kcal_per_mol": -10.0, "gibbs_energy_of_reaction_kcal_per_mol": 2.4, "log10_k": -1.8}
{"reaction": "NCC1CC(C(N)=O)CO1 + C = CC1CC(C(N)=O)CO1 + CN", "heat_of_reaction_kcal_per_mol": 7.0, "gibbs_energy_of_reaction_kcal_per_mol": 4.0, "log10_k": -2.9}
{"reaction": "NCC1CC(C(N)=O)CO1 + O = N + NCC1CC(C(=O)O)CO1", "heat_of_reaction_kcal_per_mol": 2.3, "gibbs_energy_of_reaction_kcal_per_mol": 2.6, "log10_k": -1.9}
{"reaction": "NCC1CC(C(N)=O)CO1 + C = CC1COC(CN)C1 + NC=O", "heat_of_reaction_kcal_per_mol": 10.8, "gibbs_energy_of_reaction_kcal_per_mol": 7.3, "log10_k": -5.3}
{"reaction": "NCC1CC(C(N)=O)CO1 + ClCl = NC(=O)C1COC(C(N)Cl)C1 + Cl", "heat_of_reaction_kcal_per_mol": -33.1, "gibbs_energy_of_reaction_kcal_per_mol": -32.9, "log10_k": 24.1}
{"reaction": "CSc1ccc(O)s1 + ClCl = Oc1ccc(SCCl)s1 + Cl", "heat_of_reaction_kcal_per_mol": -27.3, "gibbs_energy_of_reaction_kcal_per_mol": -26.4, "log10_k": 19.4}
{"reaction": "CSc1ccc(O)s1 + O[N+](=O)[O-] = CSc1sc(O)cc1[N+](=O)[O-] + O", "heat_of_reaction_kcal_per_mol": -26.9, "gibbs_energy_of_reaction_kcal_per_mol": -24.9, "log10_k": 18.3}
{"reaction": "CSc1ccc(O)s1 + O[N+](=O)[O-] = CSc1cc([N+](=O)[O-])c(O)s1 + O", "heat_of_reaction_kcal_per_mol": -35.5, "gibbs_energy_of_reaction_kcal_per_mol": -33.2, "log10_k": 24.3}
{"reaction": "CSc1ccc(O)s1 + OO = CS(=O)c1ccc(O)s1 + O", "heat_of_reaction_kcal_per_mol": -48.7, "gibbs_energy_of_reaction_kcal_per_mol": -47.1, "log10_k": 34.5}
{"reaction": "C#CCC(=O)OC[N+](=O)[O-] + ClCl = C#CC(Cl)C(=O)OC[N+](=O)[O-] + Cl", "heat_of_reaction_kcal_per_mol": -21.1, "gibbs_energy_of_reaction_kcal_per_mol": -20.4, "log10_k": 14.9}
{"reaction": "C#CCC(=O)OC[N+](=O)[O-] + O = C#CCC(=O)O + O=[N+]([O-])CO", "heat_of_reaction_kcal_per_mol": -0.1, "gibbs_energy_of_reaction_kcal_per_mol": -1.9, "log10_k": 1.4}
{"reaction": "C#CCC(=O)OC[N+](=O)[O-] + [H][H] = C=CCC(=O)OC[N+](=O)[O-]", "heat_of_reaction_kcal_per_mol": -42.9, "gibbs_energy_of_reaction_kcal_per_mol": -34.1, "log10_k": 25.0}
{"reaction": "C#CCC(=O)OC[N+](=O)[O-] + ClCl = C#CCC(=O)OC(Cl)[N+](=O)[O-] + Cl", "heat_of_reaction_kcal_per_mol": -22.7, "gibbs_energy_of_reaction_kcal_per_mol": -22.2, "log10_k": 16.2}
{"reaction": "CC(=Cc1ccncc1)c1cccs1 + C=CC=C = CC1(c2cccs2)CC=CCC1c1ccncc1", "heat_of_reaction_kcal_per_mol": -34.9, "gibbs_energy_of_reaction_kcal_per_mol": -19.0, "log10_k": 13.9}
{"reaction": "CC(=Cc1ccncc1)c1cccs1 + O = CC(c1cccs1)C(O)c1ccncc1", "heat_of_reaction_kcal_per_mol": -6.0, "gibbs_energy_of_reaction_kcal_per_mol": 5.6, "log10_k": -4.1}
{"reaction": "CC(=Cc1ccncc1)c1cccs1 + C = C=C(C)c1cccs1 + Cc1ccncc1", "heat_of_reaction_kcal_per_mol": 5.6, "gibbs_energy_of_reaction_kcal_per_mol": 2.5, "log10_k": -1.8}
{"reaction": "CC(=Cc1ccncc1)c1cccs1 + ClCl = ClCC(=Cc1ccncc1)c1cccs1 + Cl", "heat_of_reaction_kcal_per_mol": -26.5, "gibbs_energy_of_reaction_kcal_per_mol": -25.8, "log10_k": 18.9}